## Calculated bonds broken and formed (gas phase, 298.15 K, bond dissociation enthalpies in kJ/mol, machine-learned potential, ±2 kJ/mol)

CSCCCCC=O + bromine, BrBr → CSCCCCBr + O=CBr: ΔH -37.9 kJ/mol
  broken: C-C in CSCCCCC=O 353.6, Br-Br in bromine, BrBr 192.5
  formed: C-Br in CSCCCCBr 300.9, C-Br in O=CBr 283.1

CSCCCCCl + water, O → CSCC(O)CCCl + hydrogen, [H][H]: ΔH 65.1 kJ/mol
  broken: C-H in CSCCCCCl 409.2, O-H in water, O 496.4
  formed: C-O in CSCC(O)CCCl 405.1, H-H in hydrogen, [H][H] 435.4

CSCCCCN(C)C + hydrogen sulfide, S → CN(C)CS + CCCSC: ΔH 10.1 kJ/mol
  broken: C-C in CSCCCCN(C)C 340.7, S-H in hydrogen sulfide, S 380.5
  formed: C-S in CN(C)CS 287.0, C-H in CCCSC 424.1

CSCCCCS + chlorine, ClCl → hydrogen chloride, Cl + CSCCCC(S)Cl: ΔH -118.1 kJ/mol
  broken: H-C in CSCCCCS 392.6, Cl-Cl in chlorine, ClCl 242.0
  formed: H-Cl in hydrogen chloride, Cl 431.1, C-Cl in CSCCCC(S)Cl 321.6

FC(F)(F)CCCCS + hydrogen sulfide, S → FC(F)(F)CCS + CCS: ΔH 20.1 kJ/mol
  broken: C-C in FC(F)(F)CCCCS 372.3, S-H in hydrogen sulfide, S 380.5
  formed: C-S in FC(F)(F)CCS 311.6, C-H in CCS 421.1

NC(=O)CCCCC=O + methane, C → methylamine, CN + O=CCCCCC=O: ΔH 131.2 kJ/mol
  broken: N-C in NC(=O)CCCCC=O 419.2, C-H in methane, C 438.0
  formed: N-C in methylamine, CN 352.4, C-H in O=CCCCCC=O 373.6

NC(=O)CCCCS + ammonia, N → NCCCC(N)=O + methanethiol, CS: ΔH 37.6 kJ/mol
  broken: C-C in NC(=O)CCCCS 352.0, N-H in ammonia, N 448.6
  formed: C-N in NCCCC(N)=O 366.3, C-H in methanethiol, CS 396.7

NCCCCCBr + hydrogen, [H][H] → CCCCCN + hydrogen bromide, Br: ΔH -55.1 kJ/mol
  broken: C-Br in NCCCCCBr 298.7, H-H in hydrogen, [H][H] 435.4
  formed: C-H in CCCCCN 424.5, Br-H in hydrogen bromide, Br 364.7